## Computed reaction enthalpies from bond strengths (isolated molecules, 298.15 K, bond dissociation enthalpies in kJ/mol, machine-learned potential, ±2 kJ/mol)

COc1coc(C(N)=O)n1 + hydrogen, [H][H] → COc1coc(C=O)n1 + ammonia, N
Broken: C-N in COc1coc(C(N)=O)n1 430.4, H-H in hydrogen, [H][H] 435.4
Formed: C-H in COc1coc(C=O)n1 388.7, N-H in ammonia, N 448.6
ΔH = 865.8 - 837.3 = 28.5 kJ/mol

C#CCNS(=O)(=O)CC(F)(F)F + hydrogen bromide, Br → C#CCNS(=O)(=O)CBr + fluoroform, FC(F)F
Broken: C-C in C#CCNS(=O)(=O)CC(F)(F)F 406.6, Br-H in hydrogen bromide, Br 364.7
Formed: C-Br in C#CCNS(=O)(=O)CBr 289.0, C-H in fluoroform, FC(F)F 446.1
ΔH = 771.3 - 735.1 = 36.2 kJ/mol